Bond dissociation enthalpy by substituent, computed (isolated molecules, 298.15 K, machine-learned potential, ±0.02 eV)

substituent	molecule	product	bond dissociation enthalpy (eV)
benzyl	c1ccc(CCCc2cccc(C3CC3)c2)cc1	[c]1cc(CCCc2ccccc2)cc(C2CC2)c1 + [H]	4.823
methoxycarbonyl	COC(=O)CCc1cccc(C2CC2)c1	COC(=O)CCc1c[c]cc(C2CC2)c1 + [H]	4.855
chloro	ClCCc1cccc(C2CC2)c1	ClCCc1c[c]cc(C2CC2)c1 + [H]	4.855
methoxy	COCCc1cccc(C2CC2)c1	COCCc1c[c]cc(C2CC2)c1 + [H]	4.857
hydroxymethyl	OCCCc1cccc(C2CC2)c1	OCCCc1c[c]cc(C2CC2)c1 + [H]	4.866
phenyl	c1ccc(CCc2cccc(C3CC3)c2)cc1	[c]1cc(CCc2ccccc2)cc(C2CC2)c1 + [H]	4.867
cyclopropyl	c1cc(CCC2CC2)cc(C2CC2)c1	[c]1cc(CCC2CC2)cc(C2CC2)c1 + [H]	4.868
carbamoyl	NC(=O)CCc1cccc(C2CC2)c1	NC(=O)CCc1c[c]cc(C2CC2)c1 + [H]	4.868
methyl	CCCc1cccc(C2CC2)c1	CCCc1c[c]cc(C2CC2)c1 + [H]	4.869
ethyl	CCCCc1cccc(C2CC2)c1	CCCCc1c[c]cc(C2CC2)c1 + [H]	4.869
formyl	O=CCCc1cccc(C2CC2)c1	O=CCCc1c[c]cc(C2CC2)c1 + [H]	4.870
tert-butyl	CC(C)(C)CCc1cccc(C2CC2)c1	CC(C)(C)CCc1c[c]cc(C2CC2)c1 + [H]	4.870
H	CCc1cccc(C2CC2)c1	CCc1c[c]cc(C2CC2)c1 + [H]	4.870
dimethylamino	CN(C)CCc1cccc(C2CC2)c1	CN(C)CCc1c[c]cc(C2CC2)c1 + [H]	4.871
amino	NCCc1cccc(C2CC2)c1	NCCc1c[c]cc(C2CC2)c1 + [H]	4.871
isopropyl	CC(C)CCc1cccc(C2CC2)c1	CC(C)CCc1c[c]cc(C2CC2)c1 + [H]	4.872
vinyl	C=CCCc1cccc(C2CC2)c1	C=CCCc1c[c]cc(C2CC2)c1 + [H]	4.872
aminomethyl	NCCCc1cccc(C2CC2)c1	NCCCc1c[c]cc(C2CC2)c1 + [H]	4.872
carboxy	O=C(O)CCc1cccc(C2CC2)c1	O=C(O)CCc1c[c]cc(C2CC2)c1 + [H]	4.872
methylthio	CSCCc1cccc(C2CC2)c1	CSCCc1c[c]cc(C2CC2)c1 + [H]	4.873
acetamido	CC(=O)NCCc1cccc(C2CC2)c1	CC(=O)NCCc1c[c]cc(C2CC2)c1 + [H]	4.874
ethynyl	C#CCCc1cccc(C2CC2)c1	C#CCCc1c[c]cc(C2CC2)c1 + [H]	4.875
mercapto	SCCc1cccc(C2CC2)c1	SCCc1c[c]cc(C2CC2)c1 + [H]	4.875
hydroxy	OCCc1cccc(C2CC2)c1	OCCc1c[c]cc(C2CC2)c1 + [H]	4.876
acetoxy	CC(=O)OCCc1cccc(C2CC2)c1	CC(=O)OCCc1c[c]cc(C2CC2)c1 + [H]	4.877
acetyl	CC(=O)CCc1cccc(C2CC2)c1	CC(=O)CCc1c[c]cc(C2CC2)c1 + [H]	4.878
fluoro	FCCc1cccc(C2CC2)c1	FCCc1c[c]cc(C2CC2)c1 + [H]	4.879
bromo	BrCCc1cccc(C2CC2)c1	BrCCc1c[c]cc(C2CC2)c1 + [H]	4.880
methylsulfonyl	CS(=O)(=O)CCc1cccc(C2CC2)c1	CS(=O)(=O)CCc1c[c]cc(C2CC2)c1 + [H]	4.880
cyano	N#CCCc1cccc(C2CC2)c1	N#CCCc1c[c]cc(C2CC2)c1 + [H]	4.880
trifluoromethyl	FC(F)(F)CCc1cccc(C2CC2)c1	FC(F)(F)CCc1c[c]cc(C2CC2)c1 + [H]	4.881
nitro	O=[N+]([O-])CCc1cccc(C2CC2)c1	O=[N+]([O-])CCc1c[c]cc(C2CC2)c1 + [H]	4.882

substituent	molecule	product	bond dissociation enthalpy (eV)
H	CC(=O)Oc1ccccc1	CC(=O)Oc1c[c]ccc1 + [H]	4.895
methoxycarbonyl	COC(=O)c1ccccc1OC(C)=O	COC(=O)c1cc[c]cc1OC(C)=O + [H]	4.900
carboxy	CC(=O)Oc1ccccc1C(=O)O	CC(=O)Oc1c[c]ccc1C(=O)O + [H]	4.900
formyl	CC(=O)Oc1ccccc1C=O	CC(=O)Oc1c[c]ccc1C=O + [H]	4.902
acetyl	CC(=O)Oc1ccccc1C(C)=O	CC(=O)Oc1c[c]ccc1C(C)=O + [H]	4.903
benzyl	CC(=O)Oc1ccccc1Cc1ccccc1	CC(=O)Oc1c[c]ccc1Cc1ccccc1 + [H]	4.905
cyclopropyl	CC(=O)Oc1ccccc1C1CC1	CC(=O)Oc1c[c]ccc1C1CC1 + [H]	4.905
methylthio	CSc1ccccc1OC(C)=O	CSc1cc[c]cc1OC(C)=O + [H]	4.906
phenyl	CC(=O)Oc1ccccc1-c1ccccc1	CC(=O)Oc1c[c]ccc1-c1ccccc1 + [H]	4.907
hydroxymethyl	CC(=O)Oc1ccccc1CO	CC(=O)Oc1c[c]ccc1CO + [H]	4.907
ethyl	CCc1ccccc1OC(C)=O	CCc1cc[c]cc1OC(C)=O + [H]	4.908
isopropyl	CC(=O)Oc1ccccc1C(C)C	CC(=O)Oc1c[c]ccc1C(C)C + [H]	4.908
aminomethyl	CC(=O)Oc1ccccc1CN	CC(=O)Oc1c[c]ccc1CN + [H]	4.909
ethynyl	C#Cc1ccccc1OC(C)=O	C#Cc1cc[c]cc1OC(C)=O + [H]	4.909
vinyl	C=Cc1ccccc1OC(C)=O	C=Cc1cc[c]cc1OC(C)=O + [H]	4.909
methyl	CC(=O)Oc1ccccc1C	CC(=O)Oc1c[c]ccc1C + [H]	4.909
carbamoyl	CC(=O)Oc1ccccc1C(N)=O	CC(=O)Oc1c[c]ccc1C(N)=O + [H]	4.910
tert-butyl	CC(=O)Oc1ccccc1C(C)(C)C	CC(=O)Oc1c[c]ccc1C(C)(C)C + [H]	4.911
methylsulfonyl	CC(=O)Oc1ccccc1S(C)(=O)=O	CC(=O)Oc1c[c]ccc1S(C)(=O)=O + [H]	4.911
mercapto	CC(=O)Oc1ccccc1S	CC(=O)Oc1c[c]ccc1S + [H]	4.912
trifluoromethyl	CC(=O)Oc1ccccc1C(F)(F)F	CC(=O)Oc1c[c]ccc1C(F)(F)F + [H]	4.912
nitro	CC(=O)Oc1ccccc1[N+](=O)[O-]	CC(=O)Oc1c[c]ccc1[N+](=O)[O-] + [H]	4.913
cyano	CC(=O)Oc1ccccc1C#N	CC(=O)Oc1c[c]ccc1C#N + [H]	4.913
acetoxy	CC(=O)Oc1ccccc1OC(C)=O	CC(=O)Oc1c[c]ccc1OC(C)=O + [H]	4.920
dimethylamino	CC(=O)Oc1ccccc1N(C)C	CC(=O)Oc1c[c]ccc1N(C)C + [H]	4.921
bromo	CC(=O)Oc1ccccc1Br	CC(=O)Oc1c[c]ccc1Br + [H]	4.922
acetamido	CC(=O)Nc1ccccc1OC(C)=O	CC(=O)Nc1cc[c]cc1OC(C)=O + [H]	4.924
chloro	CC(=O)Oc1ccccc1Cl	CC(=O)Oc1c[c]ccc1Cl + [H]	4.925
fluoro	CC(=O)Oc1ccccc1F	CC(=O)Oc1c[c]ccc1F + [H]	4.935
methoxy	COc1ccccc1OC(C)=O	COc1cc[c]cc1OC(C)=O + [H]	4.936
amino	CC(=O)Oc1ccccc1N	CC(=O)Oc1c[c]ccc1N + [H]	4.937
hydroxy	CC(=O)Oc1ccccc1O	CC(=O)Oc1c[c]ccc1O + [H]	4.938

substituent	molecule	product	bond dissociation enthalpy (eV)
carboxy	CC(C)C1CCN(C(=O)O)C(=O)C1	CC(C)C1[CH]C(=O)N(C(=O)O)CC1 + [H]	3.987
carbamoyl	CC(C)C1CCN(C(N)=O)C(=O)C1	CC(C)C1[CH]C(=O)N(C(N)=O)CC1 + [H]	3.996
acetyl	CC(=O)N1CCC(C(C)C)CC1=O	CC(=O)N1CCC(C(C)C)[CH]C1=O + [H]	4.002
formyl	CC(C)C1CCN(C=O)C(=O)C1	CC(C)C1[CH]C(=O)N(C=O)CC1 + [H]	4.008
methoxycarbonyl	COC(=O)N1CCC(C(C)C)CC1=O	COC(=O)N1CCC(C(C)C)[CH]C1=O + [H]	4.012
phenyl	CC(C)C1CCN(c2ccccc2)C(=O)C1	CC(C)C1[CH]C(=O)N(c2ccccc2)CC1 + [H]	4.022
methylsulfonyl	CC(C)C1CCN(S(C)(=O)=O)C(=O)C1	CC(C)C1[CH]C(=O)N(S(C)(=O)=O)CC1 + [H]	4.025
ethynyl	C#CN1CCC(C(C)C)CC1=O	C#CN1CCC(C(C)C)[CH]C1=O + [H]	4.029
cyano	CC(C)C1CCN(C#N)C(=O)C1	CC(C)C1[CH]C(=O)N(C#N)CC1 + [H]	4.039
vinyl	C=CN1CCC(C(C)C)CC1=O	C=CN1CCC(C(C)C)[CH]C1=O + [H]	4.040
mercapto	CC(C)C1CCN(S)C(=O)C1	CC(C)C1[CH]C(=O)N(S)CC1 + [H]	4.044
trifluoromethyl	CC(C)C1CCN(C(F)(F)F)C(=O)C1	CC(C)C1[CH]C(=O)N(C(F)(F)F)CC1 + [H]	4.047
tert-butyl	CC(C)C1CCN(C(C)(C)C)C(=O)C1	CC(C)C1[CH]C(=O)N(C(C)(C)C)CC1 + [H]	4.049
methylthio	CSN1CCC(C(C)C)CC1=O	CSN1CCC(C(C)C)[CH]C1=O + [H]	4.052
hydroxymethyl	CC(C)C1CCN(CO)C(=O)C1	CC(C)C1[CH]C(=O)N(CO)CC1 + [H]	4.056
isopropyl	CC(C)C1CCN(C(C)C)C(=O)C1	CC(C)C1[CH]C(=O)N(C(C)C)CC1 + [H]	4.057
aminomethyl	CC(C)C1CCN(CN)C(=O)C1	CC(C)C1[CH]C(=O)N(CN)CC1 + [H]	4.058
nitro	CC(C)C1CCN([N+](=O)[O-])C(=O)C1	CC(C)C1[CH]C(=O)N([N+](=O)[O-])CC1 + [H]	4.062
cyclopropyl	CC(C)C1CCN(C2CC2)C(=O)C1	CC(C)C1[CH]C(=O)N(C2CC2)CC1 + [H]	4.064
H	CC(C)C1CCNC(=O)C1	CC(C)C1[CH]C(=O)NCC1 + [H]	4.067
acetamido	CC(=O)NN1CCC(C(C)C)CC1=O	CC(=O)NN1CCC(C(C)C)[CH]C1=O + [H]	4.068
amino	CC(C)C1CCN(N)C(=O)C1	CC(C)C1[CH]C(=O)N(N)CC1 + [H]	4.069
methyl	CC(C)C1CCN(C)C(=O)C1	CC(C)C1[CH]C(=O)N(C)CC1 + [H]	4.069
dimethylamino	CC(C)C1CCN(N(C)C)C(=O)C1	CC(C)C1[CH]C(=O)N(N(C)C)CC1 + [H]	4.071
benzyl	CC(C)C1CCN(Cc2ccccc2)C(=O)C1	CC(C)C1[CH]C(=O)N(Cc2ccccc2)CC1 + [H]	4.072
ethyl	CCN1CCC(C(C)C)CC1=O	CCN1CCC(C(C)C)[CH]C1=O + [H]	4.075
methoxy	CON1CCC(C(C)C)CC1=O	CON1CCC(C(C)C)[CH]C1=O + [H]	4.075
chloro	CC(C)C1CCN(Cl)C(=O)C1	CC(C)C1[CH]C(=O)N(Cl)CC1 + [H]	4.080
hydroxy	CC(C)C1CCN(O)C(=O)C1	CC(C)C1[CH]C(=O)N(O)CC1 + [H]	4.082
bromo	CC(C)C1CCN(Br)C(=O)C1	CC(C)C1[CH]C(=O)N(Br)CC1 + [H]	4.084
acetoxy	CC(=O)ON1CCC(C(C)C)CC1=O	CC(=O)ON1CCC(C(C)C)[CH]C1=O + [H]	4.100
fluoro	CC(C)C1CCN(F)C(=O)C1	CC(C)C1[CH]C(=O)N(F)CC1 + [H]	4.102